Conformers, calculated (gas phase, atoms numbered as in the SMILES, hydrogens last, ±0.1 kcal/mol)

O=C(/C=C/[N+](=O)[O-])OCCCO

{"conformer": "1", "shape": "O1-C2-C3-C4 1°; C3-C4-N5-O6 -179°; O1-C2-O8-C9 0°; C2-O8-C9-C10 83°; O8-C9-C10-C11 63°", "delta_e_kcal_per_mol": 0.00}
{"conformer": "2", "shape": "O1-C2-C3-C4 0°; C3-C4-N5-O6 -180°; O1-C2-O8-C9 -1°; C2-O8-C9-C10 -81°; O8-C9-C10-C11 180°", "delta_e_kcal_per_mol": 0.35}
{"conformer": "3", "shape": "O1-C2-C3-C4 -178°; C3-C4-N5-O6 0°; O1-C2-O8-C9 -1°; C2-O8-C9-C10 -179°; O8-C9-C10-C11 64°", "delta_e_kcal_per_mol": 0.58}
{"conformer": "4", "shape": "O1-C2-C3-C4 0°; C3-C4-N5-O6 0°; O1-C2-O8-C9 1°; C2-O8-C9-C10 179°; O8-C9-C10-C11 -66°", "delta_e_kcal_per_mol": 0.65}
{"conformer": "5", "shape": "O1-C2-C3-C4 0°; C3-C4-N5-O6 0°; O1-C2-O8-C9 0°; C2-O8-C9-C10 -179°; O8-C9-C10-C11 179°", "delta_e_kcal_per_mol": 0.70}

O=C(/C=C\[N+](=O)[O-])OCCCO

{"conformer": "1", "shape": "O1-C2-C3-C4 -131°; C3-C4-N5-O6 -143°; O1-C2-O8-C9 2°; C2-O8-C9-C10 92°; O8-C9-C10-C11 -70°; hydrogen bond O12-H···O1 2.06 Å", "delta_e_kcal_per_mol": 0.00}
{"conformer": "2", "shape": "O1-C2-C3-C4 98°; C3-C4-N5-O6 -3°; O1-C2-O8-C9 -5°; C2-O8-C9-C10 -82°; O8-C9-C10-C11 -66°", "delta_e_kcal_per_mol": 1.71}
{"conformer": "3", "shape": "O1-C2-C3-C4 -113°; C3-C4-N5-O6 -159°; O1-C2-O8-C9 4°; C2-O8-C9-C10 80°; O8-C9-C10-C11 82°; hydrogen bond O12-H···O7 2.09 Å", "delta_e_kcal_per_mol": 1.95}
{"conformer": "4", "shape": "O1-C2-C3-C4 -102°; C3-C4-N5-O6 -172°; O1-C2-O8-C9 5°; C2-O8-C9-C10 80°; O8-C9-C10-C11 177°", "delta_e_kcal_per_mol": 2.39}
{"conformer": "5", "shape": "O1-C2-C3-C4 -134°; C3-C4-N5-O6 -137°; O1-C2-O8-C9 6°; C2-O8-C9-C10 166°; O8-C9-C10-C11 62°", "delta_e_kcal_per_mol": 2.65}

CN[C@]1(CCOCC=O)CCSC[C@H]1Oc1ncnnc1C=O

{"conformer": "1", "shape": "C1-N2-C3-C4 51°; N2-C3-C4-C5 57°; C3-C4-C5-O6 85°; C4-C5-O6-C7 179°; C5-O6-C7-C8 -176°", "delta_e_kcal_per_mol": 0.00}
{"conformer": "2", "shape": "C1-N2-C3-C4 -70°; N2-C3-C4-C5 87°; C3-C4-C5-O6 -79°; C4-C5-O6-C7 175°; C5-O6-C7-C8 -77°; N2 on C3 axial; C4 on C3 equatorial; O15 on C14 axial", "delta_e_kcal_per_mol": 0.25}
{"conformer": "3", "shape": "C1-N2-C3-C4 68°; N2-C3-C4-C5 -177°; C3-C4-C5-O6 163°; C4-C5-O6-C7 71°; C5-O6-C7-C8 -90°; N2 on C3 axial; C4 on C3 equatorial; O15 on C14 axial", "delta_e_kcal_per_mol": 1.81}
{"conformer": "4", "shape": "C1-N2-C3-C4 -73°; N2-C3-C4-C5 -62°; C3-C4-C5-O6 167°; C4-C5-O6-C7 67°; C5-O6-C7-C8 -87°", "delta_e_kcal_per_mol": 3.54}
{"conformer": "5", "shape": "C1-N2-C3-C4 82°; N2-C3-C4-C5 -55°; C3-C4-C5-O6 -172°; C4-C5-O6-C7 -68°; C5-O6-C7-C8 88°; N2 on C3 axial; C4 on C3 equatorial; O15 on C14 axial", "delta_e_kcal_per_mol": 3.58}

NCN[C@H](C(=O)O)[C@@H]1CO1

{"conformer": "1", "shape": "H11-N1-C2-N3 75°; N1-C2-N3-C4 86°; C2-N3-C4-C5 -90°; N3-C4-C5-O6 -147°; C4-C5-O7-H17 -1°; hydrogen bond N3-H···O10 2.09 Å; hydrogen bond O7-H···N1 1.72 Å", "delta_e_kcal_per_mol": 0.00}
{"conformer": "2", "shape": "H11-N1-C2-N3 -71°; N1-C2-N3-C4 -70°; C2-N3-C4-C5 -87°; N3-C4-C5-O6 3°; C4-C5-O7-H17 7°; hydrogen bond O7-H···O10 1.92 Å", "delta_e_kcal_per_mol": 1.82}
{"conformer": "3", "shape": "H11-N1-C2-N3 70°; N1-C2-N3-C4 -178°; C2-N3-C4-C5 -143°; N3-C4-C5-O6 -170°; C4-C5-O7-H17 -2°; hydrogen bond O7-H···N3 1.90 Å", "delta_e_kcal_per_mol": 2.49}
{"conformer": "4", "shape": "H11-N1-C2-N3 171°; N1-C2-N3-C4 -71°; C2-N3-C4-C5 -70°; N3-C4-C5-O6 162°; C4-C5-O7-H17 -177°", "delta_e_kcal_per_mol": 2.69}